# Geometry, calculated (isolated molecules, Å, at the energy minimum)

## C#CCC[C@H](Br)CC#N, C7H8BrN

17
C7H8BrN
C -0.390 -2.891 1.090
C -0.455 -2.236 0.080
C -0.513 -1.400 -1.117
C 0.164 -0.045 -0.904
C -0.429 0.762 0.233
Br -2.282 1.240 -0.163
C 0.322 2.064 0.498
C 1.703 1.797 0.906
N 2.788 1.556 1.223
H -0.337 -3.483 1.970
H -0.023 -1.917 -1.941
H -1.555 -1.252 -1.402
H 1.219 -0.207 -0.672
H 0.110 0.537 -1.826
H -0.485 0.164 1.140
H 0.332 2.680 -0.401
H -0.172 2.631 1.284

Rotational constants (GHz): 1.048, 0.903, 0.552

## CN(/C=C\F)CC(=O)O, C5H8FNO2

17
C5H8FNO2
C 1.885 0.332 -0.497
N 0.505 0.737 -0.284
C -0.320 0.645 -1.395
C -1.634 0.439 -1.488
F -2.432 0.196 -0.420
C -0.030 0.416 1.011
C -0.342 -1.054 1.211
O -0.078 -1.939 0.444
O -0.952 -1.256 2.395
H 2.496 0.717 0.318
H 2.001 -0.754 -0.548
H 2.245 0.770 -1.425
H 0.183 0.813 -2.337
H -2.168 0.459 -2.421
H 0.695 0.703 1.774
H -0.938 0.981 1.203
H -1.119 -2.204 2.460

Rotational constants (GHz): 1.941, 1.556, 1.058

## COc1ccc(/C=C/N(C)CC(F)F)cc1, C12H15F2NO

31
C12H15F2NO
C -5.063 1.975 1.521
O -3.808 2.575 1.766
C -2.726 1.996 1.177
C -2.777 0.871 0.362
C -1.603 0.372 -0.200
C -0.363 0.958 0.048
C 0.891 0.438 -0.503
C 1.078 -0.851 -0.842
N 2.187 -1.384 -1.475
C 3.291 -0.495 -1.764
C 2.499 -2.757 -1.166
C 3.093 -2.957 0.212
F 4.336 -2.409 0.273
F 3.230 -4.287 0.454
C -0.342 2.101 0.860
C -1.498 2.614 1.419
H -5.087 0.945 1.883
H -5.307 1.988 0.457
H -5.791 2.567 2.065
H -3.714 0.386 0.137
H -1.670 -0.479 -0.865
H 1.701 1.147 -0.617
H 0.295 -1.578 -0.654
H 3.761 -0.090 -0.862
H 4.044 -1.039 -2.328
H 2.927 0.335 -2.368
H 3.206 -3.152 -1.897
H 1.586 -3.351 -1.216
H 2.495 -2.518 1.011
H 0.604 2.587 1.064
H -1.474 3.492 2.049

Rotational constants (GHz): 1.294, 0.168, 0.162